# Calculated tautomeric equilibria (gas phase, 298.15 K, from a machine-learned potential, ±0.4 kcal/mol)

| tautomer A | tautomer B | ΔH (A to B) (kcal/mol) | ΔG (A to B) (kcal/mol) | B at equilibrium (%) |
| --- | --- | --- | --- | --- |
| CN(C=CS)CN | CN(CN)CC=S | 7.0 | 7.2 | <1 |
| CSCN(C)C=CN | CSCN(C)CC=N | 1.2 | 1.7 | 6 |
| CC(=O)NC=CN=[N+]=[N-] | CC(O)=NC=CN=[N+]=[N-] | 13.1 | 13.3 | <1 |
| CC(=O)NC=CN=[N+]=[N-] | C=C(O)NC=CN=[N+]=[N-] | 24.6 | 24.7 | <1 |
| [N-]=[N+]=NC=CC(N)=O | [N-]=[N+]=NC=CC(=N)O | 11.2 | 12.5 | <1 |
| [N-]=[N+]=NC=C[N+](=O)[O-] | [N-]=[N+]=NC=C=[N+]([O-])O | 40.0 | 39.1 | <1 |
| C#CC(C=C)NC=C | C#CC(C=C)N=CC | -4.1 | -4.9 | >99 |
| C#CCC(C=C)NC=C | C#CCC(C=C)N=CC | -5.4 | -6.2 | >99 |